**Reaction enthalpies from bond strengths (computed, gas phase, 298.15 K, bond dissociation enthalpies in kJ/mol, ±2 kJ/mol)**

CC(=O)NC1CCCC(C(=O)O)O1 + N → CC(=O)NC1CCCC(N)O1 + O=CO
Broken: C-C in CC(=O)NC1CCCC(C(=O)O)O1 373.9, N-H in N 448.6
Formed: C-N in CC(=O)NC1CCCC(N)O1 379.5, C-H in O=CO 411.6
ΔH = 822.5 - 791.1 = 31.4 kJ/mol

NC(=O)C1CCCNC1 + Cl → NC(=O)C1CCC(Cl)NC1 + [H][H]
Broken: C-H in NC(=O)C1CCCNC1 390.0, Cl-H in Cl 431.1
Formed: C-Cl in NC(=O)C1CCC(Cl)NC1 349.4, H-H in [H][H] 435.4
ΔH = 821.1 - 784.8 = 36.3 kJ/mol